**Calculated enthalpies of isomers (gas phase, 298.15 K)**

C12H15NO2 (±1 kJ/mol):

isomer	enthalpy above the lowest of these (kJ/mol)
O=C1[C@H](CCO)CC[C@H]1c1ccncc1	0
O=C1[C@H](CCO)CC[C@@H]1c1ccncc1	1

C12H15BrO (±1 kJ/mol):

isomer	enthalpy above the lowest of these (kJ/mol)
Br[C@@H]1CC[C@@H](Oc2ccccc2)CC1	0
Br[C@@H]1CC[C@H](Oc2ccccc2)CC1	2

C8H14ClNO (±2 kJ/mol):

isomer	enthalpy above the lowest of these (kJ/mol)
CC(=O)N[C@H]1CCCC[C@H]1Cl	0
NC(=O)CC[C@H](Cl)C1CCC1	93
CC(C)(C)/C=N/C(=O)CCCl	101
O=C(CC1CCC1)NCCCl	121
CN(CC1CC1)C(=O)CCCl	163
CN(CCCl)C(=O)CC1CC1	166
CN(CC1CCC1)C(=O)CCl	169
C=C(C)C/N=C(\CCCl)OC	198
C=C[C@H](CCl)OC/C=C/CN	273
C=C[C@H](COC)N/C=C/CCl	273
C=C[C@H](O/C=C\CCl)N(C)C	284
C=C(CO/C=C\CCl)N(C)C	286

C7H10F3NO2 (±1 kJ/mol):

isomer	enthalpy above the lowest of these (kJ/mol)
CC(=O)N[C@H]1C[C@H](C(F)(F)F)CO1	0
CC(=O)N[C@H]1C[C@@H](C(F)(F)F)CO1	6